Bond dissociation enthalpies, calculated (isolated molecules, 298.15 K, ±0.5 kcal/mol)

CCCCC(C)Br

bond  radicals formed        bond dissociation enthalpy (kcal/mol)
C-Br  C[CH]CCCC + [Br]       71.7
C-C   [CH2]CC + [CH2]C(C)Br  87.3
C-C   [CH2]C + [CH2]CC(C)Br  88.8
C-C   [CH2]CCC + C[CH]Br     89.1
C-C   [CH3] + [CH2]CCC(C)Br  89.6
C-C   CCCC[CH]Br + [CH3]     89.6
C-H   CCC[CH]C(C)Br + [H]    95.9
C-H   CCCC[C](C)Br + [H]     97.2
C-H   C[CH]CCC(C)Br + [H]    98.8
C-H   CC[CH]CC(C)Br + [H]    99.3
C-H   [CH2]C(Br)CCCC + [H]   99.8
C-H   [CH2]CCCC(C)Br + [H]   101.5

CCCCC(C)C(=O)O

bond  radicals formed            bond dissociation enthalpy (kcal/mol)
C-C   [CH2]CCC + C[CH]C(=O)O     81.8
C-C   CCCC[CH]C(=O)O + [CH3]     83.5
C-C   [CH2]C + [CH2]CC(C)C(=O)O  88.8
C-C   [CH3] + [CH2]CCC(C)C(=O)O  89.6
C-C   [CH2]CC + [CH2]C(C)C(=O)O  89.7
C-H   CCCC[C](C)C(=O)O + [H]     91.0
C-C   C[CH]CCCC + O=[C]O         91.5
C-H   C[CH]CCC(C)C(=O)O + [H]    98.8
C-H   CC[CH]CC(C)C(=O)O + [H]    99.3
C-H   CCC[CH]C(C)C(=O)O + [H]    99.8
C-H   [CH2]CCCC(C)C(=O)O + [H]   101.5
C-H   [CH2]C(CCCC)C(=O)O + [H]   102.2
O-H   CCCCC(C)C([O])=O + [H]     109.2
C-O   CCCCC(C)[C]=O + [OH]       109.4

CCCCC(C)C(C)C

bond  radicals formed           bond dissociation enthalpy (kcal/mol)
C-C   C[CH]CCCC + C[CH]C        84.1
C-C   [CH2]CCC + C[CH]C(C)C     85.9
C-C   C[CH]C(C)CCCC + [CH3]     86.6
C-C   CCCC[CH]C(C)C + [CH3]     87.1
C-C   [CH2]CC + [CH2]C(C)C(C)C  88.0
C-C   [CH2]C + [CH2]CC(C)C(C)C  88.2
C-C   [CH3] + [CH2]CCC(C)C(C)C  89.4
C-H   CCCCC(C)[C](C)C + [H]     95.6
C-H   CCCC[C](C)C(C)C + [H]     96.6
C-H   CCC[CH]C(C)C(C)C + [H]    98.1
C-H   CC[CH]CC(C)C(C)C + [H]    98.4
C-H   C[CH]CCC(C)C(C)C + [H]    98.7
C-H   [CH2]C(CCCC)C(C)C + [H]   100.7
C-H   [CH2]C(C)C(C)CCCC + [H]   101.1
C-H   [CH2]CCCC(C)C(C)C + [H]   101.4

CCCCC(C)CC

bond  radicals formed        bond dissociation enthalpy (kcal/mol)
C-C   C[CH]CCCC + [CH2]C     86.3
C-C   [CH2]CCC + C[CH]CC     86.5
C-C   CC[CH]CCCC + [CH3]     87.4
C-C   [CH2]C + [CH2]CC(C)CC  88.2
C-C   [CH2]CC + [CH2]C(C)CC  88.4
C-C   [CH2]C(C)CCCC + [CH3]  89.0
C-C   [CH3] + [CH2]CCC(C)CC  89.5
C-H   CCCC[C](C)CC + [H]     96.9
C-H   C[CH]C(C)CCCC + [H]    98.2
C-H   CCC[CH]C(C)CC + [H]    98.4
C-H   CC[CH]CC(C)CC + [H]    98.5
C-H   C[CH]CCC(C)CC + [H]    98.6
C-H   [CH2]CC(C)CCCC + [H]   100.8
C-H   [CH2]C(CC)CCCC + [H]   101.2
C-H   [CH2]CCCC(C)CC + [H]   101.5

CCCCC(C)Cl

bond  radicals formed        bond dissociation enthalpy (kcal/mol)
C-Cl  C[CH]CCCC + [Cl]       85.7
C-C   [CH2]CCC + C[CH]Cl     88.1
C-C   [CH2]C + [CH2]CC(C)Cl  88.7
C-C   CCCC[CH]Cl + [CH3]     88.8
C-C   [CH2]CC + [CH2]C(C)Cl  89.1
C-C   [CH3] + [CH2]CCC(C)Cl  89.3
C-H   CCCC[C](C)Cl + [H]     96.3
C-H   CCC[CH]C(C)Cl + [H]    98.0
C-H   C[CH]CCC(C)Cl + [H]    98.8
C-H   CC[CH]CC(C)Cl + [H]    99.2
C-H   [CH2]CCCC(C)Cl + [H]   101.5
C-H   [CH2]C(Cl)CCCC + [H]   101.6

CCCCC(C)F

bond  radicals formed       bond dissociation enthalpy (kcal/mol)
C-C   [CH2]C + [CH2]CC(C)F  88.6
C-C   [CH3] + [CH2]CCC(C)F  89.5
C-C   [CH2]CC + [CH2]C(C)F  90.4
C-C   [CH2]CCC + C[CH]F     91.1
C-C   CCCC[CH]F + [CH3]     92.4
C-H   CCCC[C](C)F + [H]     98.3
C-H   C[CH]CCC(C)F + [H]    98.7
C-H   CC[CH]CC(C)F + [H]    99.6
C-H   CCC[CH]C(C)F + [H]    99.9
C-H   [CH2]CCCC(C)F + [H]   101.5
C-H   [CH2]C(F)CCCC + [H]   103.2
C-F   C[CH]CCCC + [F]       115.4

CCCCC(C)N(C)C

bond  radicals formed           bond dissociation enthalpy (kcal/mol)
C-N   CCCCC(C)[N]C + [CH3]      76.3
C-N   C[CH]CCCC + C[N]C         77.0
C-C   [CH2]CCC + C[CH]N(C)C     79.9
C-C   CCCC[CH]N(C)C + [CH3]     80.7
C-C   [CH2]C + [CH2]CC(C)N(C)C  88.2
C-C   [CH2]CC + [CH2]C(C)N(C)C  88.6
C-C   [CH3] + [CH2]CCC(C)N(C)C  89.4
C-H   [CH2]N(C)C(C)CCCC + [H]   90.9
C-H   CCCC[C](C)N(C)C + [H]     92.1
C-H   CCC[CH]C(C)N(C)C + [H]    98.4
C-H   C[CH]CCC(C)N(C)C + [H]    98.6
C-H   CC[CH]CC(C)N(C)C + [H]    98.7
C-H   [CH2]CCCC(C)N(C)C + [H]   101.4
C-H   [CH2]C(CCCC)N(C)C + [H]   101.5

CCCCC(C)N=[N+]=[N-]

bond  radicals formed                 bond dissociation enthalpy (kcal/mol)
C-N   C[CH]CCCC + [N]=[N+]=[N-]       73.5
C-C   [CH2]CCC + C[CH]N=[N+]=[N-]     81.1
C-C   CCCC[CH]N=[N+]=[N-] + [CH3]     82.5
C-C   [CH2]C + [CH2]CC(C)N=[N+]=[N-]  88.8
C-C   [CH3] + [CH2]CCC(C)N=[N+]=[N-]  89.7
C-H   CCCC[C](C)N=[N+]=[N-] + [H]     90.1
C-C   [CH2]CC + [CH2]C(C)N=[N+]=[N-]  90.5
C-H   C[CH]CCC(C)N=[N+]=[N-] + [H]    98.8
C-H   CC[CH]CC(C)N=[N+]=[N-] + [H]    99.4
C-H   CCC[CH]C(C)N=[N+]=[N-] + [H]    99.7
C-H   [CH2]CCCC(C)N=[N+]=[N-] + [H]   101.5
C-H   [CH2]C(CCCC)N=[N+]=[N-] + [H]   103.2